# Deprotonation enthalpies of C=NCS, calculated (gas phase, 298.15 K, from a machine-learned potential, ±1.6 kJ/mol)

{"ion_formed": "C=NC[S-]", "atom": "S", "deprotonation_enthalpy_kj_per_mol": 1468.2}